## Conformers of N#CC[C@H]1C[C@H]1c1ccccc1 (calculated, gas phase, atoms numbered as in the SMILES, hydrogens last, ±0.4 kJ/mol)

conformer: shape | energy above the lowest (kJ/mol)
1: C2-C3-C4-C5 -158°; C5-C6-C7-C8 147° | 0.0
2: C2-C3-C4-C5 82°; C5-C6-C7-C8 -29° | 2.1